# Enthalpies of isomers (computed, isolated molecules, 298.15 K, machine-learned potential, ±0.013 eV)

## C18H18ClFN2O2

| isomer | enthalpy above the lowest of these (eV) |
| --- | --- |
| O=C(Oc1nncc2cc(Cl)cc(F)c12)[C@@]12CCCC[C@@H]1CCC2 | 0.000 |
| O=C(Oc1nncc2cc(Cl)cc(F)c12)[C@@]12CCCC[C@H]1CCC2 | 0.057 |

## C18H31NOS

| isomer | enthalpy above the lowest of these (eV) |
| --- | --- |
| C1C[C@@H]2CC[C@@H]2[C@@H](CN[C@@H]2CCC[C@H]3CSCO[C@H]3C2)C1 | 0.000 |
| C1C[C@@H]2CC[C@@H]2[C@H](CN[C@H]2CCC[C@@H]3CSCO[C@@H]3C2)C1 | 0.070 |
| C1C[C@@H]2CC[C@@H]2[C@H](CN[C@@H]2CCC[C@H]3CSCO[C@@H]3C2)C1 | 0.001 |
| C1C[C@@H]2CC[C@@H]2[C@@H](CN[C@H]2CCC[C@H]3CSCO[C@@H]3C2)C1 | 0.005 |

## C9H7N5OS2

| isomer | enthalpy above the lowest of these (eV) |
| --- | --- |
| C#CN/C(=N/c1nccs1)c1nsc(CO)n1 | 0.133 |
| C#CN/C(=N\c1nccs1)c1nsc(CO)n1 | 0.000 |

## C9H11N3O2

| isomer | enthalpy above the lowest of these (eV) |
| --- | --- |
| N#Cc1n[nH]cc1[C@@H](O)[C@H]1CCCO1 | 0.000 |
| N#Cc1n[nH]cc1[C@@H](O)[C@@H]1CCCO1 | 0.010 |